Enthalpies of isomers (computed, isolated molecules, 298.15 K, ±0.2 kcal/mol):

**C12H14N4O5**

| isomer | enthalpy above the lowest of these (kcal/mol) |
| --- | --- |
| O=C[C@@]1(/N=C/c2cnoc2)CN(C(=O)/C=N/O)C[C@@H]1CO | 0.0 |
| O=C[C@@]1(/N=C/c2cnoc2)CN(C(=O)/C=N/O)C[C@H]1CO | 2.4 |
| O=C[C@@]1(/N=C/c2cnoc2)CN(C(=O)/C=N\O)C[C@H]1CO | 4.3 |
| O=C[C@@]1(/N=C\c2cnoc2)CN(C(=O)/C=N/O)C[C@H]1CO | 6.7 |

**C6H8F3NO2S**

| isomer | enthalpy above the lowest of these (kcal/mol) |
| --- | --- |
| O/N=C/[C@@]1(C(F)(F)F)OCCCS1 | 0.0 |
| O/N=C\[C@@]1(C(F)(F)F)OCCCS1 | 2.7 |

**C9H10O**

| isomer | enthalpy above the lowest of these (kcal/mol) |
| --- | --- |
| C#C[C@@H]1C=CCC[C@H]1C=O | 0.0 |
| C#C[C@@H]1C=CCC[C@@H]1C=O | 0.3 |